## Computed conformers (isolated molecules, atoms numbered as in the SMILES, hydrogens last, from a machine-learned potential, ±0.4 kJ/mol)

### CCc1nccc(OC(=O)N2CCc3csnc32)n1

conformer: shape, energy above the lowest (kJ/mol)
1: C1-C2-C3-N4 -101°; C6-C7-O8-C9 179°; C7-O8-C9-O10 -101°; O8-C9-N11-C12 -175°, 0.00
2: C1-C2-C3-N4 -102°; C6-C7-O8-C9 134°; C7-O8-C9-O10 -25°; O8-C9-N11-C12 176°, 5.15
3: C1-C2-C3-N4 104°; C6-C7-O8-C9 139°; C7-O8-C9-O10 -33°; O8-C9-N11-C12 178°, 5.43
4: C1-C2-C3-N4 -86°; C6-C7-O8-C9 -41°; C7-O8-C9-O10 -10°; O8-C9-N11-C12 178°, 6.11
5: C1-C2-C3-N4 88°; C6-C7-O8-C9 -47°; C7-O8-C9-O10 -10°; O8-C9-N11-C12 178°, 6.29

### O=C(O)c1ccc(C2CCC2)o1

1: O1-C2-O3-H13 0°; O1-C2-C4-C5 -180°; C6-C7-C8-C9 -128°, 0.00
2: O1-C2-O3-H13 0°; O1-C2-C4-C5 0°; C6-C7-C8-C9 -128°, 0.48
3: O1-C2-O3-H13 0°; O1-C2-C4-C5 -180°; C6-C7-C8-C9 52°, 5.55
4: O1-C2-O3-H13 0°; O1-C2-C4-C5 0°; C6-C7-C8-C9 53°, 5.75
5: O1-C2-O3-H13 0°; O1-C2-C4-C5 1°; C6-C7-C8-C9 -6°, 6.10

### C[C@H](Br)OC(=O)c1c[nH]c([C@H](Cl)[C@H](O)C[C@@H](N)O)c1OC(F)(F)F

1: C1-C2-O4-C5 -97°; C2-O4-C5-O6 3°; O4-C5-C7-C8 -170°; N9-C10-C11-Cl12 68°; C10-C11-C13-O14 53°; hydrogen bond N9-H···O14 2.21 Å; hydrogen bond O14-H···N17 1.87 Å, 0.00
2: C1-C2-O4-C5 -90°; C2-O4-C5-O6 3°; O4-C5-C7-C8 -174°; N9-C10-C11-Cl12 129°; C10-C11-C13-O14 -52°; hydrogen bond N9-H···O14 1.97 Å; hydrogen bond O14-H···O18 1.84 Å, 15.84
3: C1-C2-O4-C5 -91°; C2-O4-C5-O6 4°; O4-C5-C7-C8 -172°; N9-C10-C11-Cl12 55°; C10-C11-C13-O14 179°; hydrogen bond N9-H···O18 1.86 Å, 21.00
4: C1-C2-O4-C5 -105°; C2-O4-C5-O6 4°; O4-C5-C7-C8 2°; N9-C10-C11-Cl12 22°; C10-C11-C13-O14 -175°; hydrogen bond O14-H···N17 1.93 Å, 21.87
5: C1-C2-O4-C5 -92°; C2-O4-C5-O6 2°; O4-C5-C7-C8 -2°; N9-C10-C11-Cl12 63°; C10-C11-C13-O14 -180°; hydrogen bond N9-H···O18 1.88 Å, 23.08

### C[C@H](Br)OC(=O)c1c[nH]c([C@H](Cl)[C@@H](O)C[C@H](N)O)c1OC(F)(F)F

1: C1-C2-O4-C5 58°; C2-O4-C5-O6 3°; O4-C5-C7-C8 -173°; N9-C10-C11-Cl12 73°; C10-C11-C13-O14 60°; hydrogen bond N9-H···O14 2.13 Å; hydrogen bond O14-H···N17 1.87 Å; hydrogen bond O18-H···O14 2.20 Å, 0.00
2: C1-C2-O4-C5 -95°; C2-O4-C5-O6 3°; O4-C5-C7-C8 -170°; N9-C10-C11-Cl12 68°; C10-C11-C13-O14 179°; hydrogen bond O18-H···O14 1.97 Å, 5.90
3: C1-C2-O4-C5 58°; C2-O4-C5-O6 2°; O4-C5-C7-C8 -172°; N9-C10-C11-Cl12 67°; C10-C11-C13-O14 179°; hydrogen bond O18-H···O14 1.96 Å, 12.79
4: C1-C2-O4-C5 -158°; C2-O4-C5-O6 7°; O4-C5-C7-C8 17°; N9-C10-C11-Cl12 62°; C10-C11-C13-O14 167°; hydrogen bond O18-H···O14 1.91 Å, 15.91